**Geometry (calculated, gas phase, Å, at the energy minimum)**

N[C@]1([N+](=O)[O-])S[C@]1(O)S(=O)(=O)c1cnn[nH]1, C4H5N5O5S2

21
N[C@]1([N+](=O)[O-])S[C@]1(O)S(=O)(=O)c1cnn[nH]1
H 2.21 -2.02 1.43
O 1.26 -0.71 -1.25
H 1.55 -0.01 -1.86
H -2.32 1.96 -1.00
N 1.73 -1.23 1.84
H -2.26 0.61 -0.01
H -0.51 0.96 2.52
C -0.86 0.66 -1.42
O -0.06 -2.84 0.17
O 0.99 1.49 -2.64
N 2.32 -0.49 2.78
C 0.34 0.30 2.41
O -0.76 2.74 -2.44
N -0.14 1.73 -2.23
S -0.53 -1.51 0.38
C -0.08 -0.57 -1.10
S -1.25 -0.80 -2.47
N -1.72 1.29 -0.53
C 0.49 -0.78 1.58
O -1.89 -1.23 0.72
N 1.47 0.44 3.13

Rotational constants (GHz): 0.731, 0.363, 0.314

N[C@]1([N+](=O)[O-])S[C@@]1(O)S(=O)(=O)c1cnn[nH]1, C4H5N5O5S2

21
N[C@]1([N+](=O)[O-])S[C@@]1(O)S(=O)(=O)c1cnn[nH]1
N -1.94 1.08 0.08
H -1.55 1.48 -0.76
O 0.68 -0.01 2.64
C -2.26 0.09 1.97
C 1.45 -0.39 -1.19
H -2.17 -0.39 2.93
N -3.25 0.93 0.23
O 0.16 1.46 -1.82
H 0.55 -2.13 1.32
O 0.43 -1.87 0.39
N -3.46 0.33 1.38
S 2.85 -0.56 -0.05
C -1.27 0.56 1.14
C 1.05 -0.67 0.20
N 1.09 -1.30 -2.19
H 1.81 -1.41 -2.89
O 2.29 1.56 -2.17
O 0.97 1.85 0.99
H 0.83 -2.19 -1.79
N 1.30 1.02 -1.75
S 0.44 0.58 1.36

Rotational constants (GHz): 0.757, 0.390, 0.340

N[C@]12C[C@H]([C@@H](O)c3cccc4cnnnc34)C[C@H]1CCN2, C15H19N5O

40
N[C@]12C[C@H]([C@@H](O)c3cccc4cnnnc34)C[C@H]1CCN2
C 2.32 -3.98 -2.14
C -0.68 2.18 0.65
H -2.22 2.28 -0.68
C -1.13 -1.63 -2.12
H -0.90 -2.06 1.11
H -2.65 2.64 0.84
H -2.04 -1.05 -2.08
N -2.09 2.01 0.29
H -0.26 0.88 -1.06
H 2.75 -4.43 -3.03
O -2.26 -0.82 0.26
C -0.92 -1.26 0.37
H 1.16 1.38 -0.15
H -1.26 -1.96 -4.25
C 0.04 -0.17 0.87
H 0.30 0.06 3.04
N 2.46 -3.66 0.14
N -0.18 3.54 0.44
C 1.15 -3.19 -2.23
C -0.40 0.36 2.26
H 0.78 -3.35 -4.36
N 2.95 -4.20 -1.02
C 0.72 -2.66 -1.01
H 0.01 4.66 2.22
H 1.02 -0.64 0.94
C -0.47 1.88 2.14
H 0.94 2.85 3.51
C 0.80 2.66 2.44
H -2.29 0.15 0.30
C 0.44 -2.94 -3.42
H -1.38 -0.04 2.51
H -1.30 2.30 2.72
H 1.67 2.11 2.08
N 1.40 -2.93 0.15
H 0.40 3.58 -0.39
C 0.59 3.94 1.64
C -0.69 -2.17 -3.35
C -0.45 -1.85 -0.94
H 1.53 4.43 1.35
C 0.12 1.07 -0.05

Rotational constants (GHz): 0.630, 0.188, 0.169

N[C@]12C[C@H]([C@@H](O)c3cccc4cnnnc34)C[C@@H]1CCN2, C15H19N5O

40
N[C@]12C[C@H]([C@@H](O)c3cccc4cnnnc34)C[C@@H]1CCN2
C 1.79 -0.74 -0.92
H 1.79 -1.47 2.99
H 2.49 -4.09 2.04
C 0.59 0.11 -0.40
H 3.50 -2.86 2.76
H -0.43 -3.08 1.02
H 2.97 -3.36 -0.15
C -1.42 2.47 -1.15
H -2.71 5.56 -0.72
C -3.85 1.64 -0.09
C -3.63 2.98 -0.23
H 2.76 -0.54 0.96
H 1.45 -1.51 -1.61
C 1.04 -1.71 1.13
C -2.03 4.75 -0.98
H -0.66 -1.83 -0.93
H 4.24 -2.38 0.54
H 0.91 1.15 -0.33
N -0.24 2.89 -1.69
N 0.02 4.14 -1.86
H 0.87 -3.52 0.17
H -0.20 0.37 -2.35
C -2.86 0.69 -0.47
N -0.88 5.11 -1.50
C 2.31 -1.35 0.37
C -1.65 1.08 -0.98
O -1.18 -1.21 -1.47
H -3.06 -0.36 -0.37
H 2.52 -0.12 -1.43
H -0.83 -0.57 1.18
C 3.17 -2.58 0.59
C 0.25 -0.42 1.04
C -0.59 0.07 -1.37
N 1.51 -2.24 2.40
H -4.37 3.71 0.06
N 0.28 -2.73 0.39
C -2.40 3.41 -0.77
H -4.79 1.28 0.32
H 0.59 0.29 1.79
C 2.72 -3.03 2.02

Rotational constants (GHz): 0.711, 0.175, 0.158